Computed proton affinities of CCc1cc(CN)cc(N)n1 (isolated molecules, 298.15 K, ±0.5 kcal/mol)

{"ion_formed": "CCc1cc(CN)cc(N)[nH+]1", "atom": "N", "proton_affinity_kcal_per_mol": 236.0}
{"ion_formed": "CCc1cc(C[NH3+])cc(N)n1", "atom": "N", "proton_affinity_kcal_per_mol": 219.9}
{"ion_formed": "CCc1cc(CN)cc([NH3+])n1", "atom": "N", "proton_affinity_kcal_per_mol": 215.5}